Heats of reaction (calculated, gas phase, 298.15 K, ±0.5 kcal/mol):

{"reaction": "O=NOCC(F)F + water, O ⇌ OCC(F)F + O=NO", "type": "hydrolysis of the nitrite", "delta_h_kcal_per_mol": 2.5}
{"reaction": "CC(CC#N)=NO + methane, C ⇌ acetonitrile, CC#N + CC(C)=NO", "type": "exchange of groups with methane", "delta_h_kcal_per_mol": -0.3}
{"reaction": "O=C(O)CC(=O)S + methane, C ⇌ CCC(=O)S + formic acid, O=CO", "type": "exchange of groups with methane", "delta_h_kcal_per_mol": 4.9}
{"reaction": "OCCNCCO + methane, C ⇌ ethanol, CCO + CNCCO", "type": "exchange of groups with methane", "delta_h_kcal_per_mol": 5.3}
{"reaction": "CC1CCN(F)C1 + chlorine, ClCl ⇌ CC1CN(F)CC1Cl + hydrogen chloride, Cl", "type": "chlorination of a saturated carbon", "delta_h_kcal_per_mol": -29.4}
{"reaction": "Fc1nnn(C(F)F)n1 + chlorine, ClCl ⇌ Fc1nnn(C(F)(F)Cl)n1 + hydrogen chloride, Cl", "type": "chlorination of a saturated carbon", "delta_h_kcal_per_mol": -22.3}
{"reaction": "CC(Br)C=O + water, O ⇌ CC(Br)C(O)O", "type": "hydration of the carbonyl group", "delta_h_kcal_per_mol": -9.1}